Calculated conformers (gas phase, atoms numbered as in the SMILES, hydrogens last, machine-learned potential, ±0.4 kJ/mol)

C#CCC(=O)OC(=O)CC1CCC1

{"conformer": "1", "shape": "C2-C3-C4-O5 142°; C3-C4-O6-C7 -44°; C4-O6-C7-O8 -18°; O6-C7-C9-C10 -177°; C7-C9-C10-C11 70°", "relative_energy_kj_per_mol": 0.00}
{"conformer": "2", "shape": "C2-C3-C4-O5 141°; C3-C4-O6-C7 -45°; C4-O6-C7-O8 -17°; O6-C7-C9-C10 63°; C7-C9-C10-C11 170°", "relative_energy_kj_per_mol": 3.03}
{"conformer": "3", "shape": "C2-C3-C4-O5 -144°; C3-C4-O6-C7 43°; C4-O6-C7-O8 20°; O6-C7-C9-C10 178°; C7-C9-C10-C11 -55°", "relative_energy_kj_per_mol": 4.73}
{"conformer": "4", "shape": "C2-C3-C4-O5 -20°; C3-C4-O6-C7 40°; C4-O6-C7-O8 9°; O6-C7-C9-C10 175°; C7-C9-C10-C11 -174°", "relative_energy_kj_per_mol": 8.12}
{"conformer": "5", "shape": "C2-C3-C4-O5 -2°; C3-C4-O6-C7 176°; C4-O6-C7-O8 118°; O6-C7-C9-C10 144°; C7-C9-C10-C11 173°", "relative_energy_kj_per_mol": 9.42}

C#CCC(=O)OC(=O)C[C@H]1CO1

{"conformer": "1", "shape": "C2-C3-C4-O5 -149°; C3-C4-O6-C7 45°; C4-O6-C7-O8 21°; O6-C7-C9-C10 155°; C7-C9-C10-C11 -156°", "relative_energy_kj_per_mol": 0.00}
{"conformer": "2", "shape": "C2-C3-C4-O5 6°; C3-C4-O6-C7 -162°; C4-O6-C7-O8 -138°; O6-C7-C9-C10 54°; C7-C9-C10-C11 -142°", "relative_energy_kj_per_mol": 0.41}
{"conformer": "3", "shape": "C2-C3-C4-O5 143°; C3-C4-O6-C7 -45°; C4-O6-C7-O8 -19°; O6-C7-C9-C10 179°; C7-C9-C10-C11 91°", "relative_energy_kj_per_mol": 0.92}
{"conformer": "4", "shape": "C2-C3-C4-O5 -143°; C3-C4-O6-C7 45°; C4-O6-C7-O8 18°; O6-C7-C9-C10 -176°; C7-C9-C10-C11 95°", "relative_energy_kj_per_mol": 1.05}
{"conformer": "5", "shape": "C2-C3-C4-O5 -119°; C3-C4-O6-C7 -175°; C4-O6-C7-O8 -119°; O6-C7-C9-C10 -155°; C7-C9-C10-C11 93°", "relative_energy_kj_per_mol": 5.95}

C#CCC(=O)OC(=O)CN

{"conformer": "1", "shape": "C2-C3-C4-O5 141°; C3-C4-O6-C7 -43°; C4-O6-C7-O8 -19°; O6-C7-C9-N10 177°; C7-C9-N10-H16 -61°", "relative_energy_kj_per_mol": 0.00}
{"conformer": "2", "shape": "C2-C3-C4-O5 140°; C3-C4-O6-C7 -43°; C4-O6-C7-O8 -18°; O6-C7-C9-N10 163°; C7-C9-N10-H16 41°", "relative_energy_kj_per_mol": 6.22}
{"conformer": "3", "shape": "C2-C3-C4-O5 -112°; C3-C4-O6-C7 -166°; C4-O6-C7-O8 -143°; O6-C7-C9-N10 161°; C7-C9-N10-H16 60°", "relative_energy_kj_per_mol": 7.18}
{"conformer": "4", "shape": "C2-C3-C4-O5 -3°; C3-C4-O6-C7 -172°; C4-O6-C7-O8 -154°; O6-C7-C9-N10 162°; C7-C9-N10-H16 59°", "relative_energy_kj_per_mol": 7.64}
{"conformer": "5", "shape": "C2-C3-C4-O5 17°; C3-C4-O6-C7 -39°; C4-O6-C7-O8 -8°; O6-C7-C9-N10 177°; C7-C9-N10-H16 58°", "relative_energy_kj_per_mol": 8.03}

17
C#CCC(=O)OC(=O)CN conformer 1, 0.00 kJ/mol
C 2.1868 1.1108 0.8751
C 2.0545 0.2637 0.0297
C 1.8790 -0.7483 -1.0058
C 0.6927 -0.4923 -1.9152
O 0.6963 -0.6935 -3.0869
O -0.4230 0.0900 -1.3332
C -0.8565 -0.3491 -0.1104
O -0.5476 -1.4071 0.3558
C -1.7840 0.6676 0.5099
N -2.3667 0.2775 1.7699
H 2.3217 1.8522 1.6231
H 1.7338 -1.7261 -0.5468
H 2.7515 -0.7998 -1.6525
H -1.2068 1.5860 0.6278
H -2.5648 0.8921 -0.2165
H -2.9292 -0.5539 1.6505
H -1.6376 0.0302 2.4254

17
C#CCC(=O)OC(=O)CN conformer 2, 6.22 kJ/mol
C -2.3505 0.3829 -1.0631
C -1.3709 1.0792 -1.1338
C -0.1757 1.9103 -1.2276
C 1.1043 1.1191 -1.4170
O 1.9883 1.4466 -2.1411
O 1.1897 -0.1007 -0.7603
C 0.7562 -0.2044 0.5327
O 0.5953 0.7369 1.2539
C 0.5166 -1.6400 0.8920
N 0.4410 -1.7823 2.3311
H -3.2241 -0.2181 -1.0072
H -0.0655 2.5015 -0.3189
H -0.2399 2.5896 -2.0742
H -0.3911 -1.9213 0.3418
H 1.3324 -2.2363 0.4851
H -0.0896 -1.0168 2.7249
H -0.0164 -2.6460 2.5820

17
C#CCC(=O)OC(=O)CN conformer 3, 7.18 kJ/mol
C 2.7502 0.7582 -1.8032
C 1.7607 0.1192 -2.0509
C 0.5602 -0.6686 -2.3190
C -0.2502 -0.8512 -1.0548
O -0.4136 -1.8904 -0.4844
O -0.8000 0.3317 -0.6760
C -1.3466 0.4995 0.6062
O -2.3242 1.1682 0.7063
C -0.5520 -0.0841 1.7597
N -0.9016 0.4583 3.0504
H 3.6252 1.3214 -1.5928
H 0.8225 -1.6562 -2.6886
H -0.0579 -0.1613 -3.0595
H 0.5070 0.0786 1.5546
H -0.7024 -1.1611 1.7537
H -1.8753 0.2735 3.2496
H -0.8021 1.4643 3.0488

17
C#CCC(=O)OC(=O)CN conformer 4, 7.64 kJ/mol
C 1.1338 3.3402 2.4128
C 0.4534 2.8037 1.5783
C -0.3810 2.1562 0.5777
C 0.1846 0.8412 0.0896
O 1.2232 0.3472 0.4073
O -0.6880 0.3193 -0.8235
C -0.5520 -0.9682 -1.3588
O -1.0332 -1.1552 -2.4310
C 0.0915 -2.0403 -0.4972
N -0.1787 -3.3850 -0.9475
H 1.7404 3.8063 3.1488
H -1.3809 1.9636 0.9684
H -0.5160 2.7964 -0.2951
H 1.1632 -1.8577 -0.4802
H -0.2477 -1.9107 0.5302
H 0.1627 -3.5079 -1.8909
H -1.1755 -3.5492 -0.9889

C#CCC(=O)OC(=O)CO

{"conformer": "1", "shape": "C2-C3-C4-O5 -142°; C3-C4-O6-C7 43°; C4-O6-C7-O8 18°; O6-C7-C9-O10 -175°; C7-C9-O10-H16 -7°; hydrogen bond O10-H···O8 2.13 Å", "relative_energy_kj_per_mol": 0.00}
{"conformer": "2", "shape": "C2-C3-C4-O5 -1°; C3-C4-O6-C7 179°; C4-O6-C7-O8 -179°; O6-C7-C9-O10 -180°; C7-C9-O10-H16 0°; hydrogen bond O10-H···O8 2.05 Å", "relative_energy_kj_per_mol": 4.94}
{"conformer": "3", "shape": "C2-C3-C4-O5 0°; C3-C4-O6-C7 -172°; C4-O6-C7-O8 -134°; O6-C7-C9-O10 13°; C7-C9-O10-H16 -86°; hydrogen bond O10-H···O5 2.18 Å", "relative_energy_kj_per_mol": 5.58}
{"conformer": "4", "shape": "C2-C3-C4-O5 115°; C3-C4-O6-C7 172°; C4-O6-C7-O8 172°; O6-C7-C9-O10 -171°; C7-C9-O10-H16 -9°; hydrogen bond O10-H···O8 2.06 Å", "relative_energy_kj_per_mol": 6.50}
{"conformer": "5", "shape": "C2-C3-C4-O5 2°; C3-C4-O6-C7 78°; C4-O6-C7-O8 -2°; O6-C7-C9-O10 176°; C7-C9-O10-H16 8°; hydrogen bond O10-H···O8 2.12 Å", "relative_energy_kj_per_mol": 6.74}

16
C#CCC(=O)OC(=O)CO conformer 1, 0.00 kJ/mol
C -0.0623 -1.7210 -1.8313
C -0.4761 -0.5930 -1.7549
C -0.9831 0.7691 -1.6358
C -1.5556 1.0908 -0.2699
O -2.5195 1.7582 -0.0849
O -0.9405 0.4823 0.8237
C 0.4129 0.4277 0.8902
O 1.1516 1.1200 0.2465
C 0.8702 -0.5884 1.8965
O 2.2607 -0.5640 2.0401
H 0.3031 -2.7147 -1.9125
H -1.7822 0.9544 -2.3494
H -0.1806 1.4813 -1.8289
H 0.5199 -1.5651 1.5507
H 0.3805 -0.3779 2.8487
H 2.6012 0.0401 1.3710

16
C#CCC(=O)OC(=O)CO conformer 2, 4.94 kJ/mol
C -0.1377 3.1957 -2.5126
C 0.1086 2.6449 -1.4721
C 0.4076 1.9905 -0.2082
C 0.0581 0.5208 -0.2051
O -0.4216 -0.1066 -1.0959
O 0.3927 0.0200 1.0317
C 0.2051 -1.2924 1.4198
O 0.5302 -1.5769 2.5338
C -0.3858 -2.3051 0.4689
O -0.4699 -3.5501 1.1005
H -0.3565 3.6780 -3.4325
H 1.4655 2.0790 0.0416
H -0.1365 2.4580 0.6135
H 0.2359 -2.3596 -0.4255
H -1.3690 -1.9588 0.1485
H -0.1266 -3.4372 1.9937

16
C#CCC(=O)OC(=O)CO conformer 3, 5.58 kJ/mol
C -0.3430 -3.6514 -0.9519
C -0.7292 -2.5135 -0.8967
C -1.1993 -1.1377 -0.8382
C -0.4525 -0.2974 0.1689
O 0.4393 -0.6569 0.8850
O -0.9653 0.9570 0.1735
C -0.3056 1.9469 0.9119
O -0.9492 2.6653 1.6053
C 1.1908 2.1057 0.6998
O 1.7236 1.4502 -0.4171
H -0.0006 -4.6552 -0.9956
H -1.0985 -0.6474 -1.8076
H -2.2588 -1.0953 -0.5827
H 1.3502 3.1741 0.5700
H 1.6686 1.8062 1.6335
H 1.9295 0.5493 -0.1580

16
C#CCC(=O)OC(=O)CO conformer 4, 6.50 kJ/mol
C 1.5967 1.0027 -2.8970
C 1.8419 0.8478 -1.7292
C 2.1239 0.6384 -0.3119
C 0.9846 -0.0856 0.3694
O 1.0461 -1.1773 0.8480
O -0.1227 0.7193 0.3748
C -1.3806 0.3057 0.7717
O -2.2235 1.1467 0.8635
C -1.6621 -1.1540 1.0370
O -3.0369 -1.3440 1.2147
H 1.3832 1.1470 -3.9270
H 3.0189 0.0363 -0.1796
H 2.2647 1.6004 0.1818
H -1.2992 -1.7535 0.2016
H -1.0963 -1.4602 1.9180
H -3.4387 -0.4695 1.2643

C#CCC(=O)OC(=O)C[Si](C)(C)C

{"conformer": "1", "shape": "C2-C3-C4-O5 105°; C3-C4-O6-C7 172°; C4-O6-C7-O8 117°; O6-C7-C9-Si10 -87°; C7-C9-Si10-C11 -68°", "relative_energy_kj_per_mol": 0.00}
{"conformer": "2", "shape": "C2-C3-C4-O5 -128°; C3-C4-O6-C7 -149°; C4-O6-C7-O8 20°; O6-C7-C9-Si10 -76°; C7-C9-Si10-C11 -44°", "relative_energy_kj_per_mol": 0.64}
{"conformer": "3", "shape": "C2-C3-C4-O5 -23°; C3-C4-O6-C7 46°; C4-O6-C7-O8 8°; O6-C7-C9-Si10 -87°; C7-C9-Si10-C11 61°", "relative_energy_kj_per_mol": 2.67}

C#CCC(=O)OC(=O)Cc1ccc(OC)cc1

{"conformer": "1", "shape": "C2-C3-C4-O5 139°; C3-C4-O6-C7 -47°; C4-O6-C7-O8 -13°; O6-C7-C9-C10 -90°; C7-C9-C10-C11 -80°", "relative_energy_kj_per_mol": 0.00}
{"conformer": "2", "shape": "C2-C3-C4-O5 -4°; C3-C4-O6-C7 152°; C4-O6-C7-O8 144°; O6-C7-C9-C10 -36°; C7-C9-C10-C11 115°", "relative_energy_kj_per_mol": 1.20}
{"conformer": "3", "shape": "C2-C3-C4-O5 -4°; C3-C4-O6-C7 156°; C4-O6-C7-O8 144°; O6-C7-C9-C10 -42°; C7-C9-C10-C11 112°", "relative_energy_kj_per_mol": 2.81}
{"conformer": "4", "shape": "C2-C3-C4-O5 -112°; C3-C4-O6-C7 -168°; C4-O6-C7-O8 -140°; O6-C7-C9-C10 44°; C7-C9-C10-C11 -118°", "relative_energy_kj_per_mol": 3.28}
{"conformer": "5", "shape": "C2-C3-C4-O5 140°; C3-C4-O6-C7 -156°; C4-O6-C7-O8 -139°; O6-C7-C9-C10 35°; C7-C9-C10-C11 -118°", "relative_energy_kj_per_mol": 5.83}